**Tautomers (calculated, gas phase, 298.15 K, ±0.4 kcal/mol)**

tautomer A	tautomer B	ΔH (A to B) (kcal/mol)	ΔG (A to B) (kcal/mol)
O=C(Cc1ccccc1)CC(F)(F)F	OC(=Cc1ccccc1)CC(F)(F)F	6.4	6.4
O=C(Cc1ccccc1)CC(F)(F)F	OC(=CC(F)(F)F)Cc1ccccc1	7.9	8.0
O=C(Cc1ccccc1)Cc1ccccc1	OC(=Cc1ccccc1)Cc1ccccc1	7.8	7.7
O=C(Cc1cccs1)CC1CC1	OC(=CC1CC1)Cc1cccs1	8.6	8.7
O=C(Cc1cccs1)CC1CC1	OC(=Cc1cccs1)CC1CC1	6.1	6.1
O=C(O)CC(=O)CBr	OC(O)=CC(O)=CBr	23.3	24.0
O=C(O)CC(=O)CBr	O=C(C=C(O)O)CBr	4.7	5.8
O=C(O)CC(=O)CBr	O=C(O)C=C(O)CBr	-1.9	-0.9
O=C(O)CC(=O)CBr	O=C(O)CC(O)=CBr	7.9	8.1
O=C(O)CC(=O)CS	O=C(O)C=C(O)CS	-2.1	-1.0
O=C(O)CC(=O)CS	OC(O)=CC(O)=CS	20.7	21.8
O=C(O)CC(=O)CS	O=C(C=C(O)O)CS	4.9	6.0
O=C(O)CC(=O)CS	OC(O)=CC(O)C=S	32.6	33.8
O=C(O)CC(=O)C[N+](=O)[O-]	O=C(O)CC(=O)C=[N+]([O-])O	4.4	5.2
O=C(O)CC(=O)C[N+](=O)[O-]	O=C(O)C=C(O)C=[N+]([O-])O	7.5	8.5
O=C(O)CC(=O)C[N+](=O)[O-]	O=C(O)C=C(O)C[N+](=O)[O-]	-2.0	-1.2